**Calculated electron affinities of radicals (isolated molecules, 298.15 K, ±0.5 kcal/mol)**

radical: anion; electron affinity (kcal/mol)
CN(C)C=CC[O]: CN(C)C=CC[O-]; 42.7
CN(C)C=C[NH]: CN(C)C=C[NH-]; 17.1
CN(C)C=CP([O])(=O)O: CN(C)C=CP(=O)([O-])O; 82.7
CN(C)C=Cc1ccc([NH])cc1: CN(C)C=Cc1ccc([NH-])cc1; 34.9